Computed forces (kJ/mol/Å, ±0.9) and positions (Å), a distorted molecule. Atoms in the order of the SMILES, hydrogens last

CCC(=O)/C=C\C#N

Energy above the relaxed shape: 543.4 kJ/mol

atom Fx Fy Fz x y z
C1 601.9 600.9 134.6 -1.758 -1.389 1.163
C2 140.9 393.1 -191.5 -0.673 -0.315 0.590
C3 -1002.7 -714.7 743.0 0.286 -0.790 -0.572
O4 147.5 -101.3 -175.9 -0.060 -1.985 -0.754
C5 995.1 1193.3 -647.4 1.121 -0.210 -1.288
C6 -283.5 -582.5 111.3 1.546 1.420 -1.115
C7 -131.8 277.2 205.6 1.005 2.285 -0.144
N8 146.8 -288.8 -239.2 0.561 3.124 0.604
H9 -458.7 -225.6 -528.6 -2.321 -1.533 0.427
H10 -213.2 168.7 220.2 -2.102 -0.830 1.928
H11 227.7 -437.1 140.7 -1.120 -1.979 1.611
H12 -158.9 -63.1 24.7 0.104 0.182 1.261
H13 23.8 -166.9 168.3 -1.135 0.626 0.010
H14 -130.8 -100.4 126.7 1.774 -0.427 -2.182
H15 95.8 47.2 -92.6 2.297 1.761 -1.751

Bond to hydrogen, length, relaxed length, force on H away from its neighbour:
C1–H9 0.938 1.087 724.9
C1–H10 1.008 1.087 333.4
C1–H11 0.978 1.088 476.8
C2–H12 1.141 1.093 -121.2
C2–H13 1.198 1.093 -221.7
C5–H14 1.128 1.082 -156.8
C6–H15 1.042 1.081 141.1